Distorted molecules: computed positions (Å), displacements from the relaxed shape (Å), forces (eV/Å, ±0.009) and work on the way back, half of force times distance (eV); atoms in the order of the SMILES, hydrogens last

## O=C(CF)OC(=O)CBr

atom x y z dx dy dz Fx Fy Fz work
O1 0.83 0.99 -1.04 -0.06 0.05 -0.05 -0.51 -3.15 1.31 0.10
C2 0.42 -0.16 -0.85 0.03 -0.02 0.03 -0.40 3.37 -3.17 0.09
C3 0.90 -1.41 -1.52 -0.05 0.04 -0.14 6.81 2.37 5.95 0.54
F4 2.14 -1.14 -2.15 0.04 0.09 -0.08 -1.94 -0.78 0.48 0.09
O5 -0.83 -0.44 -0.39 0.00 -0.05 -0.08 -0.33 1.35 2.17 0.12
C6 -1.35 0.49 0.56 0.06 -0.04 0.01 -5.22 -0.40 -1.10 0.15
O7 -2.60 0.64 0.61 0.00 0.01 0.05 4.25 -0.93 -0.63 0.02
C8 -0.55 1.24 1.51 -0.04 -0.04 0.02 3.13 0.92 0.18 0.08
Br9 0.68 -0.13 2.48 -0.01 -0.21 0.06 -0.90 1.22 -0.75 0.15
H10 0.25 -1.92 -1.99 0.04 0.01 0.04 -4.31 -2.68 -4.24 0.18
H11 1.06 -2.08 -0.59 -0.08 0.01 -0.07 0.51 0.70 -1.29 -0.03
H12 0.12 2.07 1.05 0.01 0.08 0.10 -1.06 -1.85 0.78 0.04
H13 -1.21 1.66 2.24 -0.08 -0.11 0.01 -0.02 -0.13 0.32 -0.01

Sum of the work: 1.52 eV. Energy above the relaxed shape: 1.50 eV

## O=C[C@H](/C=C\F)c1ccc(C(F)(F)F)cc1

atom x y z dx dy dz Fx Fy Fz work
O1 -1.25 2.61 -2.40 0.04 -0.02 0.01 -2.39 10.27 0.15 0.15
C2 -1.06 1.52 -2.36 -0.03 0.06 -0.02 3.53 -9.31 -1.04 0.32
C3 -1.48 0.58 -1.26 0.01 0.04 -0.04 0.23 -1.31 1.06 0.05
C4 -2.42 1.26 -0.36 0.05 0.04 -0.05 -4.29 -1.18 3.35 0.21
C5 -3.51 0.49 0.23 -0.02 -0.10 -0.03 1.79 6.17 0.16 0.33
F6 -3.66 -0.80 0.07 0.05 -0.08 0.03 -0.22 -0.73 -0.30 -0.02
C7 -0.27 0.03 -0.42 0.00 -0.02 0.05 -1.49 2.48 -2.45 0.09
C8 -0.08 -1.28 -0.20 0.01 0.03 0.02 -5.01 -3.43 -2.08 0.10
C9 0.86 -1.84 0.49 -0.16 -0.09 -0.01 8.36 1.29 4.69 0.75
C10 1.99 -0.84 1.06 0.04 -0.01 0.10 -4.42 0.84 -3.63 0.27
C11 3.19 -1.40 1.76 0.02 -0.08 0.07 0.48 4.29 -1.84 0.23
F12 3.60 -0.30 2.62 -0.02 0.11 0.06 -0.18 -3.10 -0.67 0.19
F13 4.25 -1.41 0.77 0.07 0.16 -0.07 -1.77 -1.16 2.68 0.25
F14 2.92 -2.54 2.37 -0.02 -0.10 0.01 1.56 0.87 -0.18 0.06
C15 1.81 0.66 0.64 0.02 0.14 -0.07 -7.04 -12.83 -1.79 0.91
C16 0.65 0.96 -0.04 -0.03 0.00 -0.04 1.99 -3.68 1.63 0.06
H17 -0.40 1.11 -3.17 -0.01 0.14 -0.07 -0.39 -0.75 0.43 0.07
H18 -2.06 -0.26 -1.69 -0.10 0.06 0.00 0.62 0.10 -0.05 0.03
H19 -2.32 2.35 0.00 0.02 0.08 0.10 -0.25 -1.93 -0.90 0.12
H20 -4.32 1.10 0.89 -0.11 0.07 -0.04 1.95 -2.08 -1.55 0.15
H21 -0.90 -2.05 -0.55 -0.08 -0.03 0.02 1.28 1.66 0.24 0.07
H22 1.18 -2.88 0.74 0.03 -0.08 0.04 -1.28 0.83 -0.60 0.06
H23 2.46 1.16 0.98 -0.06 -0.07 -0.09 8.12 7.35 3.94 0.68
H24 0.54 1.92 -0.15 -0.01 -0.10 0.04 -1.19 5.33 -1.23 0.29

Sum of the work: 5.42 eV. Energy above the relaxed shape: 5.42 eV

## C#CCCC(=O)N(C)CBr

atom x y z dx dy dz Fx Fy Fz work
C1 -1.32 -0.47 -4.14 -0.05 0.02 0.00 2.28 -1.22 4.20 0.07
C2 -0.76 -0.81 -3.07 0.01 0.04 0.03 -2.67 0.87 -4.23 0.06
C3 -0.22 -1.28 -1.83 -0.04 -0.01 0.00 2.49 0.52 0.54 0.05
C4 -0.36 -0.19 -0.75 -0.02 -0.01 0.03 0.47 0.38 -1.35 0.03
C5 0.27 -0.62 0.53 0.00 -0.01 -0.01 0.93 -1.08 1.37 0.00
O6 0.83 -1.71 0.67 0.04 -0.01 -0.01 -0.78 1.34 -0.26 0.02
N7 0.19 0.29 1.59 0.00 0.01 0.00 0.02 -1.00 -0.35 0.00
C8 0.93 -0.03 2.82 0.01 0.00 0.01 -0.38 -1.18 -0.86 0.01
C9 -0.17 1.61 1.39 0.00 -0.02 -0.01 -0.41 0.61 0.23 0.01
Br10 1.38 2.76 0.85 0.02 -0.01 0.04 -0.10 0.02 -0.07 0.00
H11 -1.68 -0.13 -5.05 0.01 0.04 0.01 -0.34 0.26 -0.72 0.00
H12 -0.61 -2.20 -1.46 0.04 -0.02 0.03 -0.58 -0.61 -0.06 0.01
H13 0.89 -1.49 -2.01 0.02 0.01 -0.04 -1.37 0.34 0.46 0.02
H14 0.17 0.72 -1.12 0.02 -0.02 0.00 -0.46 -0.49 0.35 0.00
H15 -1.41 0.06 -0.62 -0.02 0.00 0.02 0.04 0.00 0.08 0.00
H16 0.40 0.41 3.64 0.00 0.01 -0.02 -0.44 0.37 0.75 0.01
H17 0.98 -1.13 2.94 0.01 -0.02 0.02 -0.05 0.75 -0.17 0.01
H18 1.91 0.38 2.76 -0.03 0.01 0.00 0.82 0.25 0.04 0.01
H19 -0.49 2.06 2.33 0.00 -0.02 0.00 0.06 0.02 -0.17 0.00
H20 -0.94 1.77 0.63 -0.03 0.01 0.00 0.47 -0.16 0.22 0.01

Sum of the work: 0.31 eV. Energy above the relaxed shape: 0.33 eV